**Calculated reaction thermochemistry (gas phase, 298.15 K, ±0.03 eV)**

reaction	ΔH (eV)	Gibbs energy of reaction (eV)	log10 K
CC(C)CNS(=O)(=O)CCl = O=S(=O)(CCl)NCC1CC1 + hydrogen ([H][H])	1.631	1.289	-21.8
CCCCNS(=O)(=O)CCl = O=S(=O)(CCl)NCC1CC1 + hydrogen ([H][H])	1.544	1.212	-20.5
O=S(=O)(CO)NCC1CC1 + hydrogen chloride (Cl) = O=S(=O)(CCl)NCC1CC1 + water (O)	-0.110	-0.120	2.0
O=S(=O)(NCC1CC1)C(Cl)Cl + hydrogen chloride (Cl) = O=S(=O)(CCl)NCC1CC1 + chlorine (ClCl)	0.997	0.971	-16.4
methylcyclopropane (CC1CC1) + CNS(=O)(=O)CCl = O=S(=O)(CCl)NCC1CC1 + methane (C)	-0.236	-0.129	2.2
O=S(=O)(CCl)NCC1CC1Cl + hydrogen chloride (Cl) = O=S(=O)(CCl)NCC1CC1 + chlorine (ClCl)	1.173	1.145	-19.4
O=S(=O)(CCl)NC(Cl)Cc1ccccc1 + hydrogen chloride (Cl) = O=S(=O)(CCl)NCCc1ccccc1 + chlorine (ClCl)	1.335	1.299	-22.0
O=[N+]([O-])c1ccccc1CCNS(=O)(=O)CCl + water (O) = O=S(=O)(CCl)NCCc1ccccc1 + nitric acid (O[N+](=O)[O-])	1.206	1.128	-19.1
O=S(=O)(NCCc1ccccc1)C(Cl)Cl + hydrogen chloride (Cl) = O=S(=O)(CCl)NCCc1ccccc1 + chlorine (ClCl)	0.993	0.953	-16.1
O=S(=O)(CO)NCCc1ccccc1 + hydrogen chloride (Cl) = O=S(=O)(CCl)NCCc1ccccc1 + water (O)	-0.088	-0.108	1.8
O=S(=O)(CCl)NCCc1cccc(Cl)c1 + hydrogen chloride (Cl) = O=S(=O)(CCl)NCCc1ccccc1 + chlorine (ClCl)	1.276	1.241	-21.0
O=S(=O)(CCl)NCCc1ccccc1Cl + hydrogen chloride (Cl) = O=S(=O)(CCl)NCCc1ccccc1 + chlorine (ClCl)	1.302	1.263	-21.4
O=[N+]([O-])c1cccc(CCNS(=O)(=O)CCl)c1 + water (O) = O=S(=O)(CCl)NCCc1ccccc1 + nitric acid (O[N+](=O)[O-])	1.287	1.212	-20.5
CCNS(=O)(=O)CCl + toluene (Cc1ccccc1) = O=S(=O)(CCl)NCCc1ccccc1 + methane (C)	-0.180	-0.015	0.3
O=S(=O)(CO)NCS + hydrogen chloride (Cl) = O=S(=O)(CCl)NCS + water (O)	-0.037	-0.068	1.2
O=S(=O)(CCl)NC(S)Cl + hydrogen chloride (Cl) = O=S(=O)(CCl)NCS + chlorine (ClCl)	1.200	1.164	-19.7
O=S(=O)(NCS)C(Cl)Cl + hydrogen chloride (Cl) = O=S(=O)(CCl)NCS + chlorine (ClCl)	1.034	0.986	-16.7
CNS(=O)(=O)CCl + toluene (Cc1ccccc1) = O=S(=O)(CCl)NCc1ccccc1 + methane (C)	-0.210	-0.047	0.8
O=S(=O)(CCl)NCc1ccccc1Cl + hydrogen chloride (Cl) = O=S(=O)(CCl)NCc1ccccc1 + chlorine (ClCl)	1.332	1.289	-21.8
O=[N+]([O-])c1ccccc1CNS(=O)(=O)CCl + water (O) = O=S(=O)(CCl)NCc1ccccc1 + nitric acid (O[N+](=O)[O-])	1.205	1.129	-19.1
O=S(=O)(CO)NCc1ccccc1 + hydrogen chloride (Cl) = O=S(=O)(CCl)NCc1ccccc1 + water (O)	-0.140	-0.142	2.4
O=S(=O)(CCl)NCc1ccc(Cl)cc1 + hydrogen chloride (Cl) = O=S(=O)(CCl)NCc1ccccc1 + chlorine (ClCl)	1.256	1.224	-20.7
O=S(=O)(NCc1ccccc1)C(Cl)Cl + hydrogen chloride (Cl) = O=S(=O)(CCl)NCc1ccccc1 + chlorine (ClCl)	0.977	0.947	-16.0
O=S(=O)(CCl)NC(Cl)c1ccccc1 + hydrogen chloride (Cl) = O=S(=O)(CCl)NCc1ccccc1 + chlorine (ClCl)	1.264	1.229	-20.8
O=[N+]([O-])c1ccc(CNS(=O)(=O)CCl)cc1 + water (O) = O=S(=O)(CCl)NCc1ccccc1 + nitric acid (O[N+](=O)[O-])	1.268	1.197	-20.2
O=S(=O)(NCC(F)(F)F)C(F)Cl + hydrogen chloride (Cl) = O=S(=O)(CF)NCC(F)(F)F + chlorine (ClCl)	1.170	1.129	-19.1
CCNS(=O)(=O)CF + fluoroform (FC(F)F) = O=S(=O)(CF)NCC(F)(F)F + methane (C)	-0.224	-0.139	2.3
CC(F)(F)F + CNS(=O)(=O)CF = O=S(=O)(CF)NCC(F)(F)F + methane (C)	0.049	0.123	-2.1
O=S(=O)(CF)NC(Cl)C(F)(F)F + hydrogen chloride (Cl) = O=S(=O)(CF)NCC(F)(F)F + chlorine (ClCl)	1.147	1.099	-18.6
O=S(=O)(CF)NCC1CC1Cl + hydrogen chloride (Cl) = O=S(=O)(CF)NCC1CC1 + chlorine (ClCl)	1.220	1.181	-20.0
O=S(=O)(NCC1CC1)C(F)Cl + hydrogen chloride (Cl) = O=S(=O)(CF)NCC1CC1 + chlorine (ClCl)	1.150	1.123	-19.0
CC(C)CNS(=O)(=O)CF = O=S(=O)(CF)NCC1CC1 + hydrogen ([H][H])	1.636	1.290	-21.8
CCCCNS(=O)(=O)CF = O=S(=O)(CF)NCC1CC1 + hydrogen ([H][H])	1.547	1.220	-20.6
methylcyclopropane (CC1CC1) + CNS(=O)(=O)CF = O=S(=O)(CF)NCC1CC1 + methane (C)	-0.229	-0.129	2.2
O=S(=O)(NCF)C(F)Cl + hydrogen chloride (Cl) = O=S(=O)(CF)NCF + chlorine (ClCl)	1.112	1.085	-18.3
O=S(=O)(CF)NC(F)Cl + hydrogen chloride (Cl) = O=S(=O)(CF)NCF + chlorine (ClCl)	1.175	1.152	-19.5
O=S(=O)(CO)NCC(O)Cl + hydrogen chloride (Cl) = O=S(=O)(CO)NCCO + chlorine (ClCl)	1.478	1.471	-24.9
CCNS(=O)(=O)CO + methanol (CO) = O=S(=O)(CO)NCCO + methane (C)	-0.279	-0.140	2.4
O=CS(=O)(=O)NCCO + hydrogen ([H][H]) = O=S(=O)(CO)NCCO	-1.115	-0.678	11.5
C=CNS(=O)(=O)CO + water (O) = O=S(=O)(CO)NCCO	-0.307	0.217	-3.7
O=CCNS(=O)(=O)CO + hydrogen ([H][H]) = O=S(=O)(CO)NCCO	-0.786	-0.406	6.9
ethanol (CCO) + CNS(=O)(=O)CO = O=S(=O)(CO)NCCO + methane (C)	-0.231	-0.088	1.5
O=S(=O)(CO)NC(Cl)CO + hydrogen chloride (Cl) = O=S(=O)(CO)NCCO + chlorine (ClCl)	1.433	1.422	-24.0